# Isomers, calculated (isolated molecules, 298.15 K, from a machine-learned potential, ±3 kJ/mol)

## C10H11F3OS

isomer,enthalpy above the lowest of these (kJ/mol)
OC[C@@H](S)Cc1ccc(C(F)(F)F)cc1,0
OCCSCc1ccc(C(F)(F)F)cc1,10
FC(F)(F)OCSCCc1ccccc1,13
COc1ccc(CSCC(F)(F)F)cc1,34
CSCOCc1ccc(C(F)(F)F)cc1,48
C[S@@](=O)CCc1ccc(C(F)(F)F)cc1,55

## C11H16FN3O4S2

isomer,enthalpy above the lowest of these (kJ/mol)
O=C(CF)c1nc(S(=O)(=O)NC2CCCC2)[nH]c1OCS,0
CCOc1cnnc(SCO[C@@H]2CC[C@]2(F)S(C)(=O)=O)n1,165
CO[C@@]1(C)C[C@H](S)[C@@](C)(O[C@@H](c2nc(F)ns2)[N+](=O)[O-])C1,220

## C14H20O3

isomer,enthalpy above the lowest of these (kJ/mol)
Cc1ccc(COC(=O)OCC(C)(C)C)cc1,0
CC(C)(C)COC(=O)OCCc1ccccc1,3
CC(=O)O[C@@H](CC(C)(C)C)Oc1ccccc1,23
C[C@@H](CCCO)OC(=O)CCc1ccccc1,25
COCC[C@@H](CCc1ccccc1)OC(C)=O,71
COc1ccc([C@@H](O)CC(=O)CC(C)C)cc1,93
COc1ccc(C[C@@H](O)[C@H](O)C2CCC2)cc1,180
C=C(C)C(Cc1ccc(OC)cc1)(OC)OC,223